**Electron affinities of radicals (calculated, gas phase, 298.15 K, ±2 kJ/mol)**

radical: anion | electron affinity (kJ/mol)
C[Si](C)(C)[N]C(=O)NC(F)F: C[Si](C)(C)[N-]C(=O)NC(F)F | 337
C[Si](C)(C)NC(=O)[N]C(F)F: C[Si](C)(C)NC(=O)[N-]C(F)F | 347
CN(C)C1C[C](C(=O)O)C(=O)O1: CN(C)C1C[C-](C(=O)O)C(=O)O1 | 296
CN(C)C1CC(C([O])=O)C(=O)O1: CN(C)C1CC(C(=O)[O-])C(=O)O1 | 383
[NH]c1cnc(Cl)cn1: [NH-]c1cnc(Cl)cn1 | 246
CCC[N]C(=O)NCC(=O)O: CCC[N-]C(=O)NCC(=O)O | 321
CCCNC(=O)[N]CC(=O)O: CCCNC(=O)[N-]CC(=O)O | 318
CCCNC(=O)N[CH]C(=O)O: CCCNC(=O)N[CH-]C(=O)O | 191
CCCNC(=O)NCC([O])=O: CCCNC(=O)NCC(=O)[O-] | 389
[NH]C(C=O)c1cscn1: [NH-]C(C=O)c1cscn1 | 179
N[C](C=O)c1cscn1: N[C-](C=O)c1cscn1 | 155
C=CC=CS[C](C#N)C=C: C=CC=CS[C-](C#N)C=C | 211
C=C[CH]C(=O)SCCO: C=C[CH-]C(=O)SCCO | 231
C=CCC(=O)SCC[O]: C=CCC(=O)SCC[O-] | 220
N#Cc1cccc(C(=O)[N]CCO)c1: N#Cc1cccc(C(=O)[N-]CCO)c1 | 354
NC(CCC[O])B(O)O: NC(CCC[O-])B(O)O | 186
NC(CCCO)B([O])O: NC(CCCO)B([O-])O | 288